Bond strengths, computed (gas phase, 298.15 K, machine-learned potential, ±0.5 kcal/mol)

**NCCC(=O)NCCO**

| bond | radicals formed | bond dissociation enthalpy (kcal/mol) |
| --- | --- | --- |
| N-H | NCCC(=O)[N]CCO + hydrogen atom, [H] | 107.8 |
| O-H | NCCC(=O)NCC[O] + hydrogen atom, [H] | 104.9 |
| N-H | [NH]CCC(=O)NCCO + hydrogen atom, [H] | 99.3 |
| C-N | [NH]C(=O)CCN + [CH2]CO | 98.4 |
| C-N | NCC[C]=O + [NH]CCO | 97.5 |
| C-O | [CH2]CNC(=O)CCN + hydroxyl radical, [OH] | 96.1 |
| C-H | NC[CH]C(=O)NCCO + hydrogen atom, [H] | 94.6 |
| C-H | NCCC(=O)N[CH]CO + hydrogen atom, [H] | 92.6 |
| C-H | N[CH]CC(=O)NCCO + hydrogen atom, [H] | 91.2 |
| C-H | NCCC(=O)NC[CH]O + hydrogen atom, [H] | 91.2 |
| C-C | [CH2]CN + O=[C]NCCO | 90.5 |
| C-N | amino radical, [NH2] + [CH2]CC(=O)NCCO | 87.4 |
| C-C | [CH2]NC(=O)CCN + [CH2]O | 80.8 |
| C-C | [CH2]N + [CH2]C(=O)NCCO | 80.6 |

**NCCC(=O)NCF**

| bond | radicals formed | bond dissociation enthalpy (kcal/mol) |
| --- | --- | --- |
| N-H | NCCC(=O)[N]CF + hydrogen atom, [H] | 111.0 |
| C-F | [CH2]NC(=O)CCN + fluorine atom, [F] | 109.1 |
| C-N | [NH]C(=O)CCN + [CH2]F | 102.6 |
| N-H | [NH]CCC(=O)NCF + hydrogen atom, [H] | 100.5 |
| C-H | NCCC(=O)N[CH]F + hydrogen atom, [H] | 98.3 |
| C-N | NCC[C]=O + [NH]CF | 97.6 |
| C-H | NC[CH]C(=O)NCF + hydrogen atom, [H] | 96.2 |
| C-H | N[CH]CC(=O)NCF + hydrogen atom, [H] | 92.8 |
| C-C | [CH2]CN + O=[C]NCF | 91.8 |
| C-N | amino radical, [NH2] + [CH2]CC(=O)NCF | 88.7 |
| C-C | [CH2]N + [CH2]C(=O)NCF | 81.9 |

**NCCC(=O)NCO**

| bond | radicals formed | bond dissociation enthalpy (kcal/mol) |
| --- | --- | --- |
| N-H | NCCC(=O)[N]CO + hydrogen atom, [H] | 110.0 |
| O-H | NCCC(=O)NC[O] + hydrogen atom, [H] | 107.4 |
| N-H | [NH]CCC(=O)NCO + hydrogen atom, [H] | 100.4 |
| C-N | NCC[C]=O + [NH]CO | 99.4 |
| C-N | [NH]C(=O)CCN + [CH2]O | 99.3 |
| C-H | NC[CH]C(=O)NCO + hydrogen atom, [H] | 96.4 |
| C-H | N[CH]CC(=O)NCO + hydrogen atom, [H] | 92.6 |
| C-O | [CH2]NC(=O)CCN + hydroxyl radical, [OH] | 92.4 |
| C-C | [CH2]CN + O=[C]NCO | 92.0 |
| C-H | NCCC(=O)N[CH]O + hydrogen atom, [H] | 91.8 |
| C-N | amino radical, [NH2] + [CH2]CC(=O)NCO | 88.5 |
| C-C | [CH2]N + [CH2]C(=O)NCO | 81.4 |